# Bonds broken and formed (calculated, isolated molecules, 298.15 K, bond dissociation enthalpies in kJ/mol, machine-learned potential, ±2 kJ/mol)

CC(C)OC(=O)CC1CO1 + ClCl → CC(C)OC(=O)CCl + ClC1CO1
Broken: C-C in CC(C)OC(=O)CC1CO1 384, Cl-Cl in ClCl 242
Formed: C-Cl in CC(C)OC(=O)CCl 320, C-Cl in ClC1CO1 373
ΔH = 626 - 693 = -67 kJ/mol